Computed bond dissociation enthalpies (gas phase, 298.15 K, some bonds left out, ±0.4 kcal/mol)

O=C(Br)CCF:

| bond | radicals formed | bond dissociation enthalpy (kcal/mol) |
| --- | --- | --- |
| C-F | [CH2]CC(=O)Br + [F] | 111.3 |
| C-H | O=C(Br)C[CH]F + [H] | 99.8 |
| C-H | O=C(Br)[CH]CF + [H] | 94.7 |
| C-C | [CH2]C(=O)Br + [CH2]F | 86.2 |
| C-Br | O=[C]CCF + [Br] | 69.2 |

O=C(Br)CCO:

| bond | radicals formed | bond dissociation enthalpy (kcal/mol) |
| --- | --- | --- |
| O-H | [O]CCC(=O)Br + [H] | 107.3 |
| C-H | O=C(Br)C[CH]O + [H] | 95.8 |
| C-O | [CH2]CC(=O)Br + [OH] | 95.4 |
| C-H | O=C(Br)[CH]CO + [H] | 95.4 |
| C-C | [CH2]C(=O)Br + [CH2]O | 83.7 |
| C-Br | O=[C]CCO + [Br] | 69.6 |

O=C(Br)CF:

| bond | radicals formed | bond dissociation enthalpy (kcal/mol) |
| --- | --- | --- |
| C-F | [CH2]C(=O)Br + [F] | 103.5 |
| C-H | O=C(Br)[CH]F + [H] | 92.5 |
| C-Br | O=[C]CF + [Br] | 68.8 |

O=C(Br)CO:

| bond | radicals formed | bond dissociation enthalpy (kcal/mol) |
| --- | --- | --- |
| O-H | [O]CC(=O)Br + [H] | 108.4 |
| C-O | [CH2]C(=O)Br + [OH] | 89.1 |
| C-H | O=C(Br)[CH]O + [H] | 82.1 |
| C-Br | O=[C]CO + [Br] | 69.8 |